Reaction energies, calculated (isolated molecules, 298.15 K, ±0.6 kcal/mol)

| reaction | ΔH (kcal/mol) | Gibbs energy of reaction (kcal/mol) | log10 K |
| --- | --- | --- | --- |
| CCCc1ccco1 + ClCl → ClCCCc1ccco1 + Cl | -29.8 | -28.7 | 21.1 |
| CCCc1ccco1 + ClCl → CCCc1cc(Cl)co1 + Cl | -26.5 | -25.9 | 19.0 |
| CCCc1ccco1 + ClCl → CCCc1occc1Cl + Cl | -27.3 | -26.5 | 19.5 |
| CCCc1ccco1 + ClCl → CC(Cl)Cc1ccco1 + Cl | -31.8 | -30.9 | 22.7 |
| CCF + C → CC + CF | 6.4 | 6.4 | -4.7 |
| CCF + ClCl → CC(F)Cl + Cl | -31.5 | -30.9 | 22.7 |
| CCF + ClCl → FCCCl + Cl | -26.5 | -26.2 | 19.2 |